Geometry (computed, gas phase, Å, at the energy minimum)

21
C5H11NO4
C 0.662 0.684 -2.009
H -1.584 -2.053 0.878
C -1.287 0.523 1.143
H -0.534 -2.453 2.255
H -2.143 0.190 0.550
H 2.318 -0.310 -2.874
H 2.288 -0.156 -0.372
O 0.943 1.244 0.587
H -2.340 1.608 2.463
H 0.164 -1.721 0.796
H -0.774 2.073 2.297
O -0.392 0.465 -1.055
H 0.163 0.880 -2.954
H 0.963 -1.380 -2.494
C 1.546 -0.535 -2.130
H 1.233 1.560 -1.707
C -0.110 0.795 0.209
C -0.708 -1.741 1.454
O -0.931 -0.482 2.069
N -1.593 1.749 1.798
O 2.116 -0.939 -0.904

Structure: CO[C@@H](N)C(=O)OCCO

27
C11H12N2OS
H -0.451 -0.596 -4.001
C -1.169 0.662 -2.355
C -0.403 -0.305 -2.966
O -2.655 2.671 -1.746
C 0.834 0.815 1.428
H -1.223 1.414 -0.418
H 1.429 1.547 3.351
H -3.627 -0.232 -3.531
C 2.056 -1.558 2.162
H -4.718 1.102 -3.049
S -2.455 1.742 -2.892
C 0.201 -0.146 -0.786
H 2.523 -2.491 2.448
C 1.446 -1.443 0.924
N 2.613 -0.622 4.330
N -0.798 0.751 -1.046
H 3.342 -1.312 4.393
C 2.058 -0.485 3.057
H 0.392 1.763 1.149
H 1.439 -2.293 0.255
H 1.215 -1.576 -2.101
C 0.458 -0.823 -1.966
C -3.807 0.559 -2.806
H -3.850 0.162 -1.794
C 1.436 0.704 2.673
H 2.892 0.246 4.757
C 0.824 -0.255 0.530

Structure: C[S@@](=O)c1ccc(-c2ccc(N)cc2)[nH]1

27
C8H14N2O2S
S 2.690 1.195 1.292
C -1.619 -1.160 -0.585
H 0.935 0.149 -1.845
C 3.026 -0.454 0.553
O -3.226 2.024 2.184
H 4.106 -0.572 0.578
H 0.483 -0.623 1.057
C -1.104 0.205 -0.116
H -3.669 2.855 2.001
C -0.736 -1.714 -1.688
H -1.032 -2.725 -1.960
C -1.893 0.682 1.057
H -1.909 0.090 1.972
O 0.619 -1.792 -1.284
N 2.548 -0.604 -0.790
H -2.647 -1.071 -0.938
H -0.816 -1.081 -2.581
C 1.127 -0.502 -0.979
C 0.388 0.083 0.227
H 2.587 -1.224 1.181
H 0.420 1.906 1.393
N -2.548 1.770 0.982
H -1.226 0.937 -0.920
H 3.052 -0.012 -1.430
H 1.048 2.078 -0.243
C 1.011 1.414 0.623
H -1.615 -1.856 0.258

Structure: O/N=C/[C@@H]1CCO[C@@H]2NCSC[C@@H]12